Computed conformers (isolated molecules, atoms numbered as in the SMILES, hydrogens last, machine-learned potential, ±0.004 eV)

CONc1cc([C@@H](C)CN)c(N(C)C)c2c1C[C@@H](CN)CCC2:

conformer: shape, relative energy (eV)
1: C1-O2-N3-C4 153°; O2-N3-C4-C5 111°; C5-C6-C7-C8 -30°; C6-C7-C9-N10 173°; C7-C9-N10-H35 61°, 0.000
2: C1-O2-N3-C4 97°; O2-N3-C4-C5 -113°; C5-C6-C7-C8 -61°; C6-C7-C9-N10 173°; C7-C9-N10-H35 -170°; hydrogen bond N3-H···N20 2.18 Å, 0.000
3: C1-O2-N3-C4 109°; O2-N3-C4-C5 -17°; C5-C6-C7-C8 -31°; C6-C7-C9-N10 -62°; C7-C9-N10-H35 -176°, 0.022
4: C1-O2-N3-C4 109°; O2-N3-C4-C5 -15°; C5-C6-C7-C8 -60°; C6-C7-C9-N10 172°; C7-C9-N10-H35 -68°, 0.037
5: C1-O2-N3-C4 -115°; O2-N3-C4-C5 25°; C5-C6-C7-C8 -59°; C6-C7-C9-N10 171°; C7-C9-N10-H35 -70°, 0.059

CONc1cc([C@@H](C)CN)c(N(C)C)c2c1C[C@H](CN)CCC2:

1: C1-O2-N3-C4 -98°; O2-N3-C4-C5 118°; C5-C6-C7-C8 -30°; C6-C7-C9-N10 173°; C7-C9-N10-H35 62°, 0.000
2: C1-O2-N3-C4 101°; O2-N3-C4-C5 -110°; C5-C6-C7-C8 -60°; C6-C7-C9-N10 173°; C7-C9-N10-H35 61°, 0.048
3: C1-O2-N3-C4 -97°; O2-N3-C4-C5 119°; C5-C6-C7-C8 118°; C6-C7-C9-N10 52°; C7-C9-N10-H35 -54°, 0.086
4: C1-O2-N3-C4 -104°; O2-N3-C4-C5 16°; C5-C6-C7-C8 -54°; C6-C7-C9-N10 -73°; C7-C9-N10-H35 -75°, 0.098
5: C1-O2-N3-C4 -101°; O2-N3-C4-C5 115°; C5-C6-C7-C8 119°; C6-C7-C9-N10 167°; C7-C9-N10-H35 -54°, 0.119